Proton affinity by substituent, computed (gas phase, 298.15 K, ±0.02 eV)

| substituent | molecule | product | proton affinity (eV) |
| --- | --- | --- | --- |
| methoxy | COCOC(=O)CC(C)=O | COCOC(=[OH+])CC(C)=O | 9.133 |
| carboxy | CC(=O)CC(=O)OCC(=O)O | CC(=O)CC(=[OH+])OCC(=O)O | 9.024 |
| nitro | CC(=O)CC(=O)OC[N+](=O)[O-] | CC(=O)CC(=[OH+])OC[N+](=O)[O-] | 8.344 |
| mercapto | CC(=O)CC(=O)OCS | CC(=O)CC(=[OH+])OCS | 8.998 |
| isopropyl | CC(=O)CC(=O)OCC(C)C | CC(=O)CC(=[OH+])OCC(C)C | 9.221 |
| phenyl | CC(=O)CC(=O)OCc1ccccc1 | CC(=O)CC(=[OH+])OCc1ccccc1 | 9.208 |
| ethyl | CCCOC(=O)CC(C)=O | CCCOC(=[OH+])CC(C)=O | 9.189 |
| bromo | CC(=O)CC(=O)OCBr | CC(=O)CC(=[OH+])OCBr | 8.844 |
| phenoxy | CC(=O)CC(=O)OCOc1ccccc1 | CC(=O)CC(=[OH+])OCOc1ccccc1 | 9.104 |
| hydroxymethyl | CC(=O)CC(=O)OCCO | CC(=O)CC(=[OH+])OCCO | 9.116 |
| vinyl | C=CCOC(=O)CC(C)=O | C=CCOC(=[OH+])CC(C)=O | 9.182 |
| H | COC(=O)CC(C)=O | COC(=[OH+])CC(C)=O | 9.080 |
| hydroxy | CC(=O)CC(=O)OCO | CC(=O)CC(=[OH+])OCO | 8.972 |
| methylsulfonyl | CC(=O)CC(=O)OCS(C)(=O)=O | CC(=O)CC(=[OH+])OCS(C)(=O)=O | 8.831 |
| tert-butyl | CC(=O)CC(=O)OCC(C)(C)C | CC(=O)CC(=[OH+])OCC(C)(C)C | 9.231 |
| 2-thienyl | CC(=O)CC(=O)OCc1cccs1 | CC(=O)CC(=[OH+])OCc1cccs1 | 9.211 |
| methyl | CCOC(=O)CC(C)=O | CCOC(=[OH+])CC(C)=O | 9.177 |
| allyl | C=CCCOC(=O)CC(C)=O | C=CCCOC(=[OH+])CC(C)=O | 9.258 |
| formyl | CC(=O)CC(=O)OCC=O | CC(=O)CC(=[OH+])OCC=O | 9.030 |
| acetoxy | CC(=O)CC(=O)OCOC(C)=O | CC(=O)CC(=[OH+])OCOC(C)=O | 9.118 |